A distorted molecule, calculated positions (Å), relaxed positions (Å), forces (eV/Å, ±0.009) and work on the way back, half of force times distance (eV). Atoms in the order of the SMILES, hydrogens last

**C=CO[C@@H](C=C)CO**

18
positions, relaxed positions, forces, work
C -1.37 0.65 2.08 -1.48 0.42 1.88 -8.85 -9.81 -5.59 2.17
C -0.30 1.03 1.74 -0.30 1.03 1.74 10.41 5.87 -0.61 0.00
O 0.65 0.82 0.79 0.65 0.82 0.79 -0.55 -0.34 -0.09 0.00
C 0.41 -0.20 -0.18 0.41 -0.20 -0.18 -0.09 -0.20 -0.10 0.00
C -0.57 0.25 -1.22 -0.57 0.25 -1.22 0.02 -0.03 -0.01 0.00
C -1.53 -0.53 -1.71 -1.53 -0.53 -1.71 -0.02 0.00 -0.03 0.00
C 1.77 -0.48 -0.78 1.77 -0.48 -0.78 -0.03 -0.01 0.03 0.00
O 2.70 -0.89 0.19 2.70 -0.89 0.19 0.01 0.00 0.00 0.00
H -2.10 0.71 2.71 -2.10 0.71 2.71 -3.22 1.32 4.07 0.00
H -1.84 -0.32 1.19 -1.84 -0.32 1.19 1.21 2.55 2.50 0.00
H 0.03 1.80 2.43 0.03 1.80 2.43 1.08 0.57 -0.14 0.00
H 0.05 -1.10 0.33 0.05 -1.10 0.33 -0.01 0.02 -0.05 0.00
H -0.42 1.26 -1.60 -0.42 1.26 -1.60 0.00 0.01 0.00 0.00
H -2.18 -0.19 -2.51 -2.18 -0.19 -2.51 0.01 0.00 0.01 0.00
H -1.69 -1.53 -1.33 -1.69 -1.53 -1.33 0.00 0.02 0.00 0.00
H 2.12 0.42 -1.31 2.12 0.42 -1.31 0.02 0.02 -0.01 0.00
H 1.68 -1.28 -1.50 1.68 -1.28 -1.50 0.00 0.01 0.01 0.00
H 2.69 -0.22 0.88 2.69 -0.22 0.88 0.01 -0.01 0.00 0.00

Sum of the work: 2.17 eV. Energy above the relaxed shape: 2.64 eV